# Computed deprotonation enthalpies of COCN(C)C(=O)CCc1ccccc1 (isolated molecules, 298.15 K, ±3 kJ/mol)

ion formed,atom,deprotonation enthalpy (kJ/mol)
COCN(C)C(=O)[CH-]Cc1ccccc1,C,1524